Computed vibrations (gas phase, harmonic)

**C1CC[C@@H](C[C@@H]2CNC[C@@H]3CNCC[C@@H]32)OC1, C14H26N2O**

Vibrational wavenumbers, cm⁻¹: 33, 65, 73, 125, 144, 172, 187, 206, 252, 274, 301, 324, 337, 348, 370, 379, 428, 445, 461, 480, 495, 537, 567, 596, 649, 661, 761, 790, 809, 840, 849, 857, 865, 870, 876, 929, 939, 943, 951, 965, 984, 999, 1020, 1037, 1045, 1048, 1065, 1071, 1085, 1104, 1131, 1137, 1152, 1165, 1168, 1183, 1186, 1206, 1210, 1222, 1236, 1261, 1266, 1286, 1292, 1294, 1303, 1313, 1324, 1336, 1343, 1354, 1360, 1369, 1371, 1385, 1388, 1391, 1392, 1398, 1409, 1415, 1418, 1422, 1436, 1477, 1478, 1482, 1485, 1487, 1490, 1495, 1498, 1498, 1507, 1510, 1517, 2940, 2942, 2942, 2974, 3012, 3018, 3021, 3022, 3023, 3024, 3030, 3035, 3037, 3038, 3062, 3064, 3070, 3074, 3080, 3083, 3085, 3091, 3100, 3101, 3514, 3531
Zero-point energy: 1046.5 kJ/mol
Entropy at 298.15 K (vibrations below 60 cm^-1 counted as 60): 507.9 J/(mol K)
Rotational constants (GHz): 0.751, 0.312, 0.260

**CCc1cccc2ccc([N+](=O)[O-])cc12, C12H11NO2**

Vibrational wavenumbers, cm⁻¹: 45, 74, 85, 124, 167, 191, 213, 241, 313, 328, 350, 435, 445, 491, 516, 523, 546, 578, 636, 654, 716, 750, 774, 792, 803, 812, 857, 868, 916, 924, 934, 978, 987, 996, 1036, 1085, 1093, 1109, 1133, 1157, 1188, 1229, 1258, 1283, 1285, 1358, 1379, 1382, 1401, 1415, 1416, 1477, 1490, 1504, 1505, 1518, 1548, 1592, 1632, 1649, 1673, 3042, 3049, 3088, 3122, 3123, 3175, 3184, 3188, 3203, 3238, 3240
Zero-point energy: 541.4 kJ/mol
Entropy at 298.15 K (vibrations below 60 cm^-1 counted as 60): 460.2 J/(mol K)
Rotational constants (GHz): 0.998, 0.456, 0.322